A relaxed molecule: computed positions (Å); atoms in no particular order

atom x y z
C1 0.238 -1.240 -0.105
C2 0.790 -2.031 -1.105
C3 0.533 -0.199 -2.674
H4 -0.340 1.583 -1.878
N5 1.510 -2.321 -3.436
C6 0.405 1.709 1.423
C7 0.929 -1.493 -2.374
H8 1.111 -3.042 -0.917
H9 1.916 0.326 1.450
H10 -2.230 -0.536 1.227
O11 1.649 -1.814 -4.540
C12 -1.604 0.216 1.715
H13 0.655 0.180 -3.676
H14 -1.351 1.725 0.231
H15 0.919 2.336 0.687
H16 1.877 1.268 2.771
C17 -0.019 0.572 -1.661
C18 -0.735 0.963 0.711
O19 1.822 -3.469 -3.153
O20 -2.616 2.307 2.337
H21 -0.986 -0.323 2.438
H22 0.132 -1.648 0.890
H23 -3.158 0.600 3.238
C24 -2.528 1.112 2.490
H25 -0.036 2.372 2.166
C26 -0.176 0.069 -0.367
N27 1.294 0.775 2.109

Bonds of each atom but hydrogen, with their lengths:
C1: C2 1.389, H22 1.081, C26 1.398
C2: C1 1.389, C7 1.385, H8 1.077
C3: C7 1.386, H13 1.078, C17 1.388
N5: C7 1.467, O11 1.223, O19 1.223
C6: H15 1.095, C18 1.537, H25 1.089, N27 1.461
C7: C2 1.385, C3 1.386, N5 1.467
O11: N5 1.223
C12: H10 1.093, C18 1.524, H21 1.093, C24 1.502
C17: C3 1.388, H4 1.083, C26 1.397
C18: C6 1.537, C12 1.524, H14 1.091, C26 1.508
O19: N5 1.223
O20: C24 1.208
C24: C12 1.502, O20 1.208, H23 1.104
C26: C1 1.398, C17 1.397, C18 1.508
N27: C6 1.461, H9 1.011, H16 1.011

Double bonds: N5=O19, O20=C24
Aromatic bonds: C1:C2, C1:C26, C2:C7, C3:C7, C3:C17, C17:C26

SMILES: NC[C@H](CC=O)c1ccc([N+](=O)[O-])cc1

Atoms in the order of the SMILES: N27, C6, C18, C12, C24, O20, C26, C17, C3, C7, N5, O19, O11, C2, C1